## Conformers (computed, isolated molecules, atoms numbered as in the SMILES, hydrogens last, ±0.4 kJ/mol)

### O=[N+]([O-])c1ccc([C@H]2N[C@H]2[SiH3])cc1

| conformer | shape | energy above the lowest (kJ/mol) |
| --- | --- | --- |
| 1 | O1-N2-C4-C5 -179°; C6-C7-C8-N9 9° | 0.00 |
| 2 | O1-N2-C4-C5 -179°; C6-C7-C8-N9 33° | 7.39 |

### O=[N+]([O-])c1ccc([C@H]2N[C@@H]2[SiH3])cc1

| conformer | shape | energy above the lowest (kJ/mol) |
| --- | --- | --- |
| 1 | O1-N2-C4-C5 1°; C6-C7-C8-N9 166° | 0.00 |
| 2 | O1-N2-C4-C5 0°; C6-C7-C8-N9 80° | 12.73 |
| 3 | O1-N2-C4-C5 180°; C6-C7-C8-N9 -122° | 13.26 |